**Geometry, computed (gas phase, Å, at the energy minimum)**

48
C18H25NO3S
H 1.80 1.23 -2.15
C -1.22 -0.61 0.25
O -1.95 -0.87 -2.06
H 3.12 -0.11 0.23
H 0.65 0.41 0.26
C -0.11 -0.07 2.89
H 0.21 -0.05 -3.43
H -1.65 0.19 0.86
C 0.11 1.03 -3.51
N 0.24 1.14 3.24
C -1.37 -0.43 3.48
C 1.31 1.81 -2.94
H -2.04 1.31 -3.18
C 2.34 -2.10 0.09
H -0.03 1.26 -4.57
H 0.90 3.16 -1.29
C -1.70 0.67 4.21
C 2.21 -0.63 2.13
H 1.17 4.00 -2.80
C 3.02 -0.98 0.87
C -2.93 -1.88 1.71
H -3.57 -1.00 1.63
C 1.01 -1.59 -0.47
H 0.48 -1.93 2.17
C 0.72 3.12 -2.36
C 0.70 -0.89 1.94
H 2.56 -1.22 2.97
H -1.02 3.50 -3.60
H 2.98 -2.46 -0.72
H -2.54 0.90 4.85
C -1.47 -0.19 -1.19
C -1.92 -1.94 0.56
O -1.04 1.07 -1.38
C -1.08 1.57 -2.74
H -1.19 -2.72 0.79
C 0.30 -0.61 0.48
H 4.04 -1.26 1.16
O -0.76 1.62 4.09
C -0.79 3.05 -2.64
H 1.19 -1.08 -1.42
H 2.06 2.00 -3.71
H -3.57 -2.76 1.68
H -2.45 -2.27 -0.33
H 2.36 0.42 2.39
S -2.23 -1.94 3.38
H 0.36 -2.44 -0.70
H -1.39 3.54 -1.88
H 2.17 -2.95 0.76
SMILES: O=C(OC1CCCC1)[C@H]1CCSc2conc2[C@@H]2CCCC[C@H]21

23
C8H13NO
H -1.25 0.29 -1.81
C -0.78 0.57 1.44
H 1.14 3.41 -0.38
C 1.49 -0.26 0.84
H -2.03 -1.92 -1.39
H -0.43 -2.51 -1.80
H 0.97 0.78 2.62
H 2.57 -0.15 0.87
C -0.53 -1.54 0.12
H 1.37 1.71 -0.87
H -1.41 1.32 1.91
O 1.08 2.11 1.15
C -1.32 -0.47 0.81
H 0.23 -0.25 -2.18
H -0.25 2.31 -0.44
C 0.82 2.39 -0.21
N -0.75 -0.50 -2.19
H -2.40 -0.57 0.78
C 0.94 -1.30 0.22
C 0.70 0.79 1.56
C -0.97 -1.67 -1.36
H -0.77 -2.50 0.59
H 1.58 -2.04 -0.26
SMILES: CO[C@@H]1C=C[C@H](CN)C=C1